Conformers (calculated, gas phase, atoms numbered as in the SMILES, hydrogens last, ±0.1 kcal/mol):

C=C/C=C(/C(=O)CC#N)C(C)(C)C

conformer	shape	relative energy (kcal/mol)
1	C1-C2-C3-C4 -179°; C3-C4-C5-O6 124°; C4-C5-C7-C8 -49°; C3-C4-C10-C11 55°	0.00
2	C1-C2-C3-C4 180°; C3-C4-C5-O6 -122°; C4-C5-C7-C8 -174°; C3-C4-C10-C11 -54°	1.26
3	C1-C2-C3-C4 180°; C3-C4-C5-O6 59°; C4-C5-C7-C8 18°; C3-C4-C10-C11 -178°	1.33
4	C1-C2-C3-C4 -178°; C3-C4-C5-O6 117°; C4-C5-C7-C8 54°; C3-C4-C10-C11 56°	1.69

C=C/C=C(\C(=O)CC#N)C(C)(C)C

conformer	shape	relative energy (kcal/mol)
1	C1-C2-C3-C4 -177°; C3-C4-C5-O6 -110°; C4-C5-C7-C8 11°; C3-C4-C10-C11 106°	0.00
2	C1-C2-C3-C4 177°; C3-C4-C5-O6 109°; C4-C5-C7-C8 174°; C3-C4-C10-C11 12°	0.12
3	C1-C2-C3-C4 -44°; C3-C4-C5-O6 119°; C4-C5-C7-C8 -7°; C3-C4-C10-C11 130°	0.81

C=C/C=C(/C(=O)CC#N)C(F)F

conformer	shape	relative energy (kcal/mol)
1	C1-C2-C3-C4 -179°; C3-C4-C5-O6 176°; C4-C5-C7-C8 -63°; C3-C4-C10-F11 57°	0.00
2	C1-C2-C3-C4 179°; C3-C4-C5-O6 -19°; C4-C5-C7-C8 -78°; C3-C4-C10-F11 125°	1.85
3	C1-C2-C3-C4 -179°; C3-C4-C5-O6 26°; C4-C5-C7-C8 38°; C3-C4-C10-F11 -154°	1.88

C=C/C=C(\C(=O)CC#N)C(F)F

conformer	shape	relative energy (kcal/mol)
1	C1-C2-C3-C4 -179°; C3-C4-C5-O6 -20°; C4-C5-C7-C8 -178°; C3-C4-C10-F11 128°	0.00
2	C1-C2-C3-C4 179°; C3-C4-C5-O6 31°; C4-C5-C7-C8 71°; C3-C4-C10-F11 113°	0.43
3	C1-C2-C3-C4 -180°; C3-C4-C5-O6 96°; C4-C5-C7-C8 54°; C3-C4-C10-F11 10°	3.14

C=C/C=C(/C(=O)CC#N)S(C)(=O)=O

conformer	shape	relative energy (kcal/mol)
1	C1-C2-C3-C4 -175°; C3-C4-C5-O6 24°; C4-C5-C7-C8 51°; C3-C4-S10-C11 74°	0.00
2	C1-C2-C3-C4 175°; C3-C4-C5-O6 25°; C4-C5-C7-C8 165°; C3-C4-S10-C11 -72°	2.94
3	C1-C2-C3-C4 -177°; C3-C4-C5-O6 12°; C4-C5-C7-C8 166°; C3-C4-S10-C11 85°	2.94
4	C1-C2-C3-C4 176°; C3-C4-C5-O6 38°; C4-C5-C7-C8 47°; C3-C4-S10-C11 -73°	3.12

C=C/C=C(/C(=O)CC#N)c1ccc(C#N)cc1

conformer	shape	relative energy (kcal/mol)
1	C1-C2-C3-C4 179°; C3-C4-C5-O6 -16°; C4-C5-C7-C8 -59°; C3-C4-C10-C11 -69°	0.00
2	C1-C2-C3-C4 177°; C3-C4-C5-O6 -178°; C4-C5-C7-C8 -180°; C3-C4-C10-C11 125°	1.03
3	C1-C2-C3-C4 180°; C3-C4-C5-O6 0°; C4-C5-C7-C8 180°; C3-C4-C10-C11 90°	1.10